A relaxed molecule, calculated positions (Å). Atoms in no particular order

{"atoms": ["N", "C", "H", "H", "H", "H", "C", "C", "H", "H", "O", "C", "H", "H", "H", "C", "C", "O", "H", "C", "H"],
 "positions": [[0.984, -1.09, 3.029], [0.334, 0.815, -0.117], [-0.427, 1.826, 1.595], [-0.921, -0.273, -1.539], [-1.733, 2.12, -0.334], [0.899, 1.921, -1.615], [0.05, -0.71, 2.463], [0.639, -1.665, -0.808], [0.048, -2.525, -1.081], [1.246, -1.79, 0.077], [0.417, 2.066, -0.799], [-0.767, 1.038, 0.916], [1.274, 0.614, 0.41], [-1.462, -0.99, 1.051], [2.17, -0.376, -1.755], [1.193, -0.814, -1.915], [0.053, -0.307, -1.071], [-1.97, 1.421, 0.284], [0.983, -1.1, -2.933], [-1.104, -0.209, 1.721], [-1.904, 0.029, 2.419]]}

Bonds of each atom but hydrogen, with their lengths:
N1: C7 1.156
C2: O11 1.427, C12 1.526, H13 1.096, C17 1.499
C7: N1 1.156, C20 1.461
C8: H9 1.079, H10 1.080, C16 1.502, C17 1.502
O11: C2 1.427, H6 0.959
C12: C2 1.526, H3 1.094, O18 1.412, C20 1.522
C16: C8 1.502, H15 1.083, C17 1.506, H19 1.078
C17: C2 1.499, H4 1.081, C8 1.502, C16 1.506
O18: H5 0.963, C12 1.412
C20: C7 1.461, C12 1.522, H14 1.090, H21 1.088

Triple bond: N1#C7

SMILES: N#CC[C@H](O)[C@H](O)C1CC1

Atoms in the order of the SMILES: N1, C7, C20, C12, O18, C2, O11, C17, C8, C16